# Reaction energies (computed, gas phase, 298.15 K, from a machine-learned potential, ±0.7 kcal/mol)

| reaction | type | ΔH (kcal/mol) | ΔG (kcal/mol) |
| --- | --- | --- | --- |
| CC(C)(S)CCc1ccccc1 + O[N+](=O)[O-] -> CC(C)(S)CCc1ccc([N+](=O)[O-])cc1 + O | nitration of the aromatic ring with nitric acid | -31.2 | -29.5 |
| CC(C)(S)CCc1ccccc1 + ClCl -> CC(C)(S)CC(Cl)c1ccccc1 + Cl | chlorination of a saturated carbon | -29.2 | -28.1 |
| COCC(N)CC=O + OO -> COCC(N)CC(=O)O + O | oxidation of the C(=O)-H group with hydrogen peroxide | -90.0 | -87.9 |
| COCC(N)CC=O + C -> CCC=O + COCCN | exchange of groups with methane | 5.8 | 3.2 |
| O=C(O)c1cccc(C(=O)NCCO)c1 + ClCl -> O=C(NCCO)c1ccc(Cl)c(C(=O)O)c1 + Cl | chlorination of the aromatic ring | -23.3 | -22.6 |
| O=C(O)c1cccc(C(=O)NCCO)c1 + ClCl -> O=C(O)c1cccc(C(=O)NC(Cl)CO)c1 + Cl | chlorination of a saturated carbon | -31.8 | -31.1 |
| O=CCCCCC(F)(F)F + ClCl -> O=CCC(Cl)CCC(F)(F)F + Cl | chlorination of a saturated carbon | -30.4 | -29.6 |
| O=CCCCCC(F)(F)F + NO -> ON=CCCCCC(F)(F)F + O | oxime formation | -12.6 | -10.4 |
| C#CC=CNC(C)C=C + Cl -> C#CC(Cl)CNC(C)C=C | addition of hydrogen chloride to the C=C bond | -2.2 | 8.9 |
| C#CC=CNC(C)C=C + C=CC=C -> C#CC1CC=CCC1NC(C)C=C | Diels-Alder reaction with 1,3-butadiene | -31.3 | -16.1 |
| CN(C)c1cccc(NC(=O)CS)c1 + C -> CCS + CN(C)c1cccc(NC=O)c1 | exchange of groups with methane | 8.8 | 6.3 |
| CN(C)c1cccc(NC(=O)CS)c1 + O[N+](=O)[O-] -> CN(C)c1cc(NC(=O)CS)cc([N+](=O)[O-])c1 + O | nitration of the aromatic ring with nitric acid | -31.7 | -30.3 |
| C#Cc1coc(CC)n1 + C -> C#C + CCc1nc(C)co1 | exchange of groups with methane | 5.1 | 4.8 |
| C#Cc1coc(CC)n1 + C -> C#Cc1coc(C)n1 + CC | exchange of groups with methane | 2.2 | 1.3 |
| COC(=O)CCCS + O -> CO + O=C(O)CCCS | hydrolysis of the C(=O)-O bond | 4.9 | 3.6 |
| COC(=O)CCCS + C -> CCCS + COC(C)=O | exchange of groups with methane | 3.2 | 0.1 |
| CC(C)(C)c1c[nH]c(C(F)(F)F)n1 + ClCl -> CC(C)(C)c1nc(C(F)(F)F)[nH]c1Cl + Cl | chlorination of the aromatic ring | -24.0 | -23.3 |
| CC(C)(C)c1c[nH]c(C(F)(F)F)n1 + ClCl -> CC(C)(CCl)c1c[nH]c(C(F)(F)F)n1 + Cl | chlorination of a saturated carbon | -29.1 | -28.3 |
| O=C(O)CNC(=O)c1cccc(S)c1 + O[N+](=O)[O-] -> O=C(O)CNC(=O)c1cc(S)cc([N+](=O)[O-])c1 + O | nitration of the aromatic ring with nitric acid | -29.0 | -27.4 |
| O=C(O)CNC(=O)c1cccc(S)c1 + O -> NCC(=O)O + O=C(O)c1cccc(S)c1 | hydrolysis of the C(=O)-N bond | 5.3 | 3.2 |
| C=CCNS(=O)(=O)CF + Cl -> O=S(=O)(CF)NCCCCl | addition of hydrogen chloride to the C=C bond | -15.9 | -4.9 |
| C=CCNS(=O)(=O)CF + Br -> CC(Br)CNS(=O)(=O)CF | addition of hydrogen bromide to the C=C bond | -21.2 | -10.1 |
| CC(=O)NCCc1cccc([N+](=O)[O-])c1 + ClCl -> O=C(CCl)NCCc1cccc([N+](=O)[O-])c1 + Cl | chlorination of a saturated carbon | -26.8 | -25.6 |
| CC(=O)NCCc1cccc([N+](=O)[O-])c1 + O[N+](=O)[O-] -> CC(=O)NCCc1cccc([N+](=O)[O-])c1[N+](=O)[O-] + O | nitration of the aromatic ring with nitric acid | -20.3 | -18.5 |